Computed heats of reaction (gas phase, 298.15 K, machine-learned potential, ±0.5 kcal/mol)

{"reaction": "OCCC(O)Cl ⇌ O=CCC(O)Cl + [H][H] (hydrogen)", "delta_h_kcal_per_mol": 19.3, "gibbs_energy_of_reaction_kcal_per_mol": 10.5}
{"reaction": "OCCC(O)Cl + C (methane) ⇌ CCCO (1-propanol) + OCCl", "delta_h_kcal_per_mol": 10.5, "gibbs_energy_of_reaction_kcal_per_mol": 7.5}
{"reaction": "CSCC(N)CBr + C (methane) ⇌ CCBr (bromoethane) + CSCCN", "delta_h_kcal_per_mol": 6.5, "gibbs_energy_of_reaction_kcal_per_mol": 4.1}
{"reaction": "CSCC(N)CBr + N (ammonia) ⇌ CSCC(N)CN + Br (hydrogen bromide)", "delta_h_kcal_per_mol": 5.6, "gibbs_energy_of_reaction_kcal_per_mol": 6.1}
{"reaction": "N=CC=CB(O)O + O (water) ⇌ N=CCC(O)B(O)O", "delta_h_kcal_per_mol": -5.6, "gibbs_energy_of_reaction_kcal_per_mol": 5.6}
{"reaction": "N=CC=CB(O)O + BrBr (bromine) ⇌ N=CC(Br)C(Br)B(O)O", "delta_h_kcal_per_mol": -22.4, "gibbs_energy_of_reaction_kcal_per_mol": -11.2}